# Geometry and vibrations, calculated (gas phase, Å, at the energy minimum)

## C/C=C\C=C/C(=O)OC, C7H10O2

19
C/C=C\C=C/C(=O)OC
C 1.8795 2.8009 -1.5205
C 1.6003 1.3500 -1.7426
C 0.8648 0.5226 -0.9784
C 0.1930 0.9224 0.2421
C -0.5820 0.1551 1.0330
C -0.9027 -1.2639 0.7978
O -0.5056 -1.9697 -0.0992
O -1.7421 -1.7070 1.7557
C -2.1225 -3.0780 1.6163
H 1.4373 3.1892 -0.6077
H 2.9553 2.9750 -1.4765
H 1.4995 3.3891 -2.3569
H 2.0476 0.9240 -2.6334
H 0.7545 -0.5077 -1.2797
H 0.3183 1.9500 0.5591
H -1.0296 0.5844 1.9171
H -2.6187 -3.2377 0.6626
H -1.2480 -3.7210 1.6717
H -2.7988 -3.2776 2.4394

Frequencies (harmonic, cm-1): 38, 60, 116, 125, 152, 173, 226, 276, 310, 371, 435, 503, 637, 686, 754, 800, 844, 896, 946, 999, 1024, 1033, 1054, 1061, 1155, 1186, 1216, 1229, 1260, 1291, 1386, 1425, 1469, 1488, 1490, 1496, 1497, 1509, 1645, 1692, 1771, 3039, 3064, 3094, 3138, 3145, 3158, 3174, 3178, 3207, 3223
Zero-point energy: 414 kJ/mol
Entropy at 298.15 K (vibrations below 60 cm^-1 counted as 60): 416.8 J/(mol K)
Rotational constants (GHz): 6.382, 0.637, 0.584

## C/C=C\C=C\C(=O)OC, C7H10O2

19
C/C=C\C=C\C(=O)OC
C 1.4875 -0.8661 3.1230
C 0.9891 -1.9261 2.1963
C 0.4128 -1.7473 0.9958
C 0.1617 -0.4685 0.3657
C -0.4225 -0.3420 -0.8358
C -0.6479 0.9937 -1.4147
O -0.3462 2.0460 -0.9049
O -1.2477 0.9004 -2.6161
C -1.4958 2.1582 -3.2494
H 0.9778 -0.9360 4.0846
H 2.5513 -1.0050 3.3184
H 1.3426 0.1376 2.7352
H 1.1102 -2.9467 2.5404
H 0.1025 -2.6242 0.4399
H 0.4500 0.4429 0.8736
H -0.7433 -1.1975 -1.4137
H -1.9774 1.9203 -4.1906
H -2.1434 2.7731 -2.6299
H -0.5613 2.6870 -3.4180

Frequencies (harmonic, cm-1): 43, 89, 106, 116, 156, 181, 223, 224, 326, 349, 421, 449, 622, 703, 733, 780, 887, 918, 957, 982, 1025, 1040, 1062, 1064, 1164, 1186, 1210, 1227, 1280, 1306, 1342, 1415, 1450, 1478, 1490, 1496, 1498, 1509, 1660, 1698, 1775, 3041, 3065, 3096, 3141, 3146, 3154, 3170, 3179, 3188, 3198
Zero-point energy: 413 kJ/mol
Entropy at 298.15 K (vibrations below 60 cm^-1 counted as 60): 417.9 J/(mol K)
Rotational constants (GHz): 5.815, 0.594, 0.543

## CCNC(=O)OCN(C)C, C6H14N2O2

24
CCNC(=O)OCN(C)C
C 1.3777 -2.6575 -1.4401
C 0.2803 -3.0152 -0.4514
N 0.0115 -1.9594 0.5041
C -0.7466 -0.8924 0.1602
O -1.3667 -0.7919 -0.8761
O -0.7281 0.0305 1.1484
C -1.4823 1.2543 0.8958
N -0.6811 2.3430 0.4763
C 0.3129 2.7411 1.4565
C -0.0970 2.1700 -0.8430
H 2.3189 -2.4676 -0.9249
H 1.5344 -3.4705 -2.1483
H 1.0993 -1.7651 -1.9977
H 0.5426 -3.9091 0.1126
H -0.6485 -3.2166 -0.9802
H 0.5710 -1.8704 1.3319
H -1.9349 1.4844 1.8560
H -2.2336 1.0288 0.1461
H 1.1152 2.0016 1.5676
H 0.7571 3.6869 1.1509
H -0.1650 2.8814 2.4247
H 0.3287 3.1175 -1.1691
H -0.8657 1.8618 -1.5468
H 0.6998 1.4143 -0.8535

Frequencies (harmonic, cm-1): 39, 43, 76, 91, 105, 198, 217, 240, 263, 265, 330, 375, 404, 430, 470, 491, 627, 687, 789, 795, 856, 892, 921, 985, 1064, 1078, 1098, 1110, 1126, 1163, 1185, 1194, 1256, 1268, 1342, 1355, 1383, 1397, 1412, 1420, 1447, 1468, 1485, 1488, 1499, 1501, 1507, 1512, 1513, 1529, 1558, 1780, 2973, 2986, 3040, 3070, 3080, 3084, 3099, 3110, 3124, 3124, 3136, 3143, 3170, 3662
Zero-point energy: 553 kJ/mol
Entropy at 298.15 K (vibrations below 60 cm^-1 counted as 60): 451.9 J/(mol K)
Rotational constants (GHz): 2.543, 0.681, 0.655

## C(=N/[C@@H]1CNC[C@@H]2SCC[C@@H]21)/c1ccccc1C[C@@H]1CCNC1, C19H27N3S

50
C(=N/[C@@H]1CNC[C@@H]2SCC[C@@H]21)/c1ccccc1C[C@@H]1CCNC1
C -2.1284 -0.0769 -0.8815
N -1.2970 0.5783 -1.5917
C -0.4162 1.5539 -0.9663
C -0.4999 2.8694 -1.7288
N 0.4430 3.8071 -1.1345
C 1.8146 3.3649 -1.3502
C 2.0334 2.0691 -0.5776
S 3.6552 1.3239 -0.9337
C 2.9765 0.0500 -2.0596
C 1.5063 0.3937 -2.2779
C 1.0134 0.9949 -0.9646
C -2.4183 0.0586 0.5725
C -2.9169 1.2658 1.0660
C -3.2346 1.4095 2.4100
C -3.0534 0.3363 3.2740
C -2.5632 -0.8689 2.7860
C -2.2454 -1.0329 1.4377
C -1.6789 -2.3445 0.9544
C -0.2012 -2.2583 0.5861
C 0.4612 -3.5958 0.2706
C 1.9520 -3.2603 0.3421
N 2.0617 -2.1932 1.3579
C 0.7063 -1.7449 1.7025
H -2.7043 -0.8382 -1.4086
H -0.6790 1.7635 0.0737
H -1.5098 3.2704 -1.6391
H -0.3082 2.6832 -2.7946
H 0.3087 4.7302 -1.5221
H 2.5026 4.1265 -0.9854
H 2.0415 3.1958 -2.4121
H 1.9809 2.2825 0.4898
H 3.5473 0.0480 -2.9847
H 3.0842 -0.9237 -1.5836
H 0.9302 -0.4883 -2.5541
H 1.4052 1.1141 -3.0893
H 1.0605 0.2087 -0.2059
H -3.0627 2.0935 0.3841
H -3.6200 2.3497 2.7775
H -3.2958 0.4349 4.3227
H -2.4240 -1.7033 3.4612
H -1.8012 -3.0890 1.7447
H -2.2435 -2.7054 0.0902
H -0.0846 -1.6077 -0.2852
H 0.1982 -4.3215 1.0443
H 0.1708 -4.0084 -0.6946
H 2.3040 -2.9156 -0.6343
H 2.5522 -4.1252 0.6227
H 2.6104 -1.4217 1.0069
H 0.3944 -2.1904 2.6539
H 0.6719 -0.6625 1.8289

Frequencies (harmonic, cm-1): 16, 33, 41, 55, 65, 80, 85, 102, 117, 130, 168, 181, 187, 226, 242, 265, 297, 332, 346, 364, 372, 403, 412, 442, 478, 489, 504, 521, 543, 589, 603, 612, 626, 638, 688, 707, 748, 758, 762, 766, 797, 833, 848, 852, 854, 868, 878, 897, 916, 928, 934, 944, 955, 972, 973, 982, 996, 1001, 1003, 1021, 1035, 1058, 1067, 1078, 1086, 1094, 1115, 1120, 1122, 1145, 1158, 1168, 1177, 1185, 1187, 1189, 1207, 1218, 1220, 1223, 1239, 1239, 1272, 1284, 1289, 1295, 1304, 1309, 1313, 1322, 1328, 1330, 1353, 1355, 1366, 1372, 1373, 1381, 1401, 1407, 1410, 1427, 1461, 1477, 1482, 1489, 1490, 1495, 1501, 1507, 1516, 1518, 1519, 1533, 1618, 1649, 1683, 2965, 2970, 2995, 3016, 3022, 3033, 3039, 3044, 3049, 3062, 3067, 3070, 3074, 3079, 3079, 3080, 3082, 3095, 3105, 3111, 3126, 3172, 3176, 3192, 3207, 3546, 3551
Zero-point energy: 1152 kJ/mol
Entropy at 298.15 K (vibrations below 60 cm^-1 counted as 60): 626.7 J/(mol K)
Rotational constants (GHz): 0.306, 0.212, 0.150

## C(=N/[C@@H]1CNC[C@@H]2SCC[C@@H]21)/c1ccccc1C[C@H]1CCNC1, C19H27N3S

50
C(=N/[C@@H]1CNC[C@@H]2SCC[C@@H]21)/c1ccccc1C[C@H]1CCNC1
C 1.6637 0.8935 1.2240
N 1.0279 0.0008 1.8746
C -0.4272 -0.0032 1.8771
C -0.9171 0.0676 3.3180
N -2.3701 -0.0248 3.3211
C -2.7923 -1.3462 2.8769
C -2.4138 -1.5124 1.4099
S -2.7289 -3.2093 0.8285
C -0.9624 -3.6821 0.8222
C -0.2151 -2.5752 1.5564
C -0.9178 -1.2764 1.1719
C 1.1270 2.0566 0.4663
C 0.3935 3.0390 1.1337
C -0.0679 4.1625 0.4607
C 0.2077 4.3103 -0.8932
C 0.9401 3.3357 -1.5606
C 1.4125 2.2016 -0.9003
C 2.1643 1.1403 -1.6587
C 1.3526 -0.1414 -1.8841
C 0.0303 0.1167 -2.6466
C 0.0989 -0.8151 -3.8547
N 1.5363 -0.8747 -4.1074
C 2.1073 -1.1302 -2.7878
H 2.7495 0.7945 1.2244
H -0.8578 0.8490 1.3442
H -0.6163 1.0227 3.7497
H -0.4356 -0.7291 3.9022
H -2.7283 0.1615 4.2472
H -3.8720 -1.4401 2.9867
H -2.3295 -2.1535 3.4615
H -3.0103 -0.8242 0.8119
H -0.8525 -4.6521 1.3004
H -0.6269 -3.7604 -0.2109
H -0.2680 -2.7354 2.6334
H 0.8377 -2.5556 1.2807
H -0.7733 -1.1351 0.0961
H 0.1953 2.9220 2.1910
H -0.6336 4.9158 0.9901
H -0.1440 5.1815 -1.4279
H 1.1550 3.4536 -2.6150
H 3.0835 0.8811 -1.1264
H 2.4574 1.5347 -2.6337
H 1.1568 -0.6032 -0.9168
H -0.8511 -0.0648 -2.0332
H -0.0112 1.1526 -2.9815
H -0.4357 -0.4316 -4.7216
H -0.3187 -1.7984 -3.5955
H 1.7771 -1.5995 -4.7700
H 1.9187 -2.1582 -2.4477
H 3.1843 -0.9614 -2.7872

Frequencies (harmonic, cm-1): 10, 19, 38, 45, 58, 68, 80, 86, 122, 137, 175, 181, 231, 240, 254, 290, 328, 337, 350, 364, 373, 400, 407, 444, 478, 504, 511, 524, 549, 586, 596, 608, 635, 667, 689, 708, 752, 758, 761, 796, 826, 834, 852, 854, 857, 875, 894, 903, 921, 936, 943, 958, 961, 969, 975, 984, 995, 1002, 1011, 1020, 1035, 1042, 1061, 1069, 1086, 1088, 1116, 1121, 1132, 1144, 1159, 1166, 1175, 1177, 1185, 1188, 1206, 1217, 1220, 1222, 1239, 1257, 1265, 1275, 1286, 1290, 1305, 1308, 1315, 1316, 1327, 1329, 1335, 1346, 1354, 1373, 1379, 1388, 1401, 1402, 1409, 1427, 1442, 1476, 1482, 1488, 1492, 1499, 1500, 1506, 1514, 1515, 1519, 1529, 1618, 1649, 1686, 2955, 2956, 2965, 2968, 3024, 3026, 3038, 3060, 3062, 3066, 3071, 3078, 3078, 3080, 3080, 3088, 3094, 3097, 3112, 3113, 3126, 3172, 3177, 3192, 3206, 3537, 3543
Zero-point energy: 1153 kJ/mol
Entropy at 298.15 K (vibrations below 60 cm^-1 counted as 60): 625.7 J/(mol K)
Rotational constants (GHz): 0.297, 0.192, 0.137

## C=C(O)CCC(=O)O, C5H8O3

16
C=C(O)CCC(=O)O
C -2.5452 0.6531 -0.2156
C -1.2176 0.7861 -0.1907
O -0.5824 1.4631 -1.1838
C -0.3572 0.2143 0.8989
C 0.5493 -0.9336 0.4517
C 1.7811 -0.4943 -0.2852
O 2.0197 0.6289 -0.6647
O 2.6341 -1.5079 -0.4869
H -3.0507 0.1255 0.5764
H -3.1257 1.0772 -1.0201
H 0.3719 1.4279 -1.0324
H 0.2564 1.0071 1.3333
H -1.0140 -0.1555 1.6831
H 0.8868 -1.5157 1.3097
H 0.0100 -1.6282 -0.1950
H 3.3835 -1.1480 -0.9788

Frequencies (harmonic, cm-1): 48, 62, 167, 226, 241, 384, 466, 481, 519, 600, 620, 647, 689, 753, 797, 834, 845, 957, 986, 1014, 1070, 1177, 1212, 1254, 1299, 1326, 1374, 1402, 1435, 1457, 1466, 1483, 1735, 1794, 3047, 3059, 3104, 3118, 3175, 3273, 3693, 3766
Zero-point energy: 341 kJ/mol
Entropy at 298.15 K (vibrations below 60 cm^-1 counted as 60): 375.5 J/(mol K)
Rotational constants (GHz): 4.480, 1.226, 1.056